## Electron affinities of radicals (calculated, isolated molecules, 298.15 K, from a machine-learned potential, ±0.5 kcal/mol)

| radical | anion | electron affinity (kcal/mol) |
| --- | --- | --- |
| [S]N1CCC(Cc2ccccc2)C1 | [S-]N1CCC(Cc2ccccc2)C1 | 30.5 |
| CC(=O)OCNC(=O)[C](N)CO | CC(=O)OCNC(=O)[C-](N)CO | 39.3 |
| C#CC1[CH]C(=O)N(OC)CC1 | C#CC1[CH-]C(=O)N(OC)CC1 | 43.6 |
| Cc1cocc1[CH]C(=O)c1nnc(O)c2cccnc12 | Cc1cocc1[CH-]C(=O)c1nnc(O)c2cccnc12 | 48.9 |
| [CH2]C(=O)OCc1ccc([N+](=O)[O-])cc1 | [CH2-]C(=O)OCc1ccc([N+](=O)[O-])cc1 | 52.6 |
| O=C([CH]S)Nc1cccc(Br)c1 | O=C([CH-]S)Nc1cccc(Br)c1 | 54.5 |
| [CH2]C(=O)OCNC(=O)C(N)CO | [CH2-]C(=O)OCNC(=O)C(N)CO | 55.8 |
| O=C(C[S])Nc1cccc(Br)c1 | O=C(C[S-])Nc1cccc(Br)c1 | 69.5 |
| [C]#CC1CCN(OC)C(=O)C1 | [C-]#CC1CCN(OC)C(=O)C1 | 75.3 |
| O=C(CS)[N]c1cccc(Br)c1 | O=C(CS)[N-]c1cccc(Br)c1 | 76.7 |
| CC(=O)OC[N]C(=O)C(N)CO | CC(=O)OC[N-]C(=O)C(N)CO | 82.4 |
| Cc1cocc1CC(=O)c1nnc([O])c2cccnc12 | Cc1cocc1CC(=O)c1nnc([O-])c2cccnc12 | 84.0 |